Computed heats of reaction (gas phase, 298.15 K, ±0.03 eV)

reaction: type, reaction enthalpy (eV)
O=C(O)Cc1ccn[nH]1 + chlorine (ClCl) = O=C(O)Cc1cc(Cl)n[nH]1 + hydrogen chloride (Cl): chlorination of the aromatic ring, -1.203
O=C(O)Cc1ccn[nH]1 + chlorine (ClCl) = O=C(O)C(Cl)c1ccn[nH]1 + hydrogen chloride (Cl): chlorination of a saturated carbon, -1.029
O=C(O)Cc1ccn[nH]1 = Cc1ccn[nH]1 + carbon dioxide (O=C=O): loss of carbon dioxide, -0.312
O=C(O)Cc1ccn[nH]1 + methanol (CO) = COC(=O)Cc1ccn[nH]1 + water (O): esterification with methanol, -0.231
O=C(O)Cc1ccn[nH]1 + methane (C) = acetic acid (CC(=O)O) + Cc1ccn[nH]1: exchange of groups with methane, 0.082
O=C(O)Cc1ccn[nH]1 + nitric acid (O[N+](=O)[O-]) = O=C(O)Cc1[nH]ncc1[N+](=O)[O-] + water (O): nitration of the aromatic ring with nitric acid, -1.309
O=C(O)Cc1ccn[nH]1 + methane (C) = CCc1ccn[nH]1 + formic acid (O=CO): exchange of groups with methane, 0.424
O=C(O)Cc1ccn[nH]1 + nitric acid (O[N+](=O)[O-]) = O=C(O)Cc1cc([N+](=O)[O-])n[nH]1 + water (O): nitration of the aromatic ring with nitric acid, -1.170